# Conformers (calculated, isolated molecules, atoms numbered as in the SMILES, hydrogens last, ±0.4 kJ/mol)

## O=C(/C=C/[N+](=O)[O-])OCC1CC1

{"conformer": "1", "shape": "O1-C2-C3-C4 2°; C3-C4-N5-O6 -178°; O1-C2-O8-C9 2°; C2-O8-C9-C10 93°; O8-C9-C10-C11 -155°", "energy_above_the_lowest_kj_per_mol": 0.00}
{"conformer": "2", "shape": "O1-C2-C3-C4 2°; C3-C4-N5-O6 2°; O1-C2-O8-C9 1°; C2-O8-C9-C10 78°; O8-C9-C10-C11 145°", "energy_above_the_lowest_kj_per_mol": 0.26}
{"conformer": "3", "shape": "O1-C2-C3-C4 -1°; C3-C4-N5-O6 -180°; O1-C2-O8-C9 1°; C2-O8-C9-C10 180°; O8-C9-C10-C11 82°", "energy_above_the_lowest_kj_per_mol": 0.93}
{"conformer": "4", "shape": "O1-C2-C3-C4 -173°; C3-C4-N5-O6 -179°; O1-C2-O8-C9 3°; C2-O8-C9-C10 94°; O8-C9-C10-C11 -154°", "energy_above_the_lowest_kj_per_mol": 1.91}
{"conformer": "5", "shape": "O1-C2-C3-C4 178°; C3-C4-N5-O6 180°; O1-C2-O8-C9 1°; C2-O8-C9-C10 179°; O8-C9-C10-C11 82°", "energy_above_the_lowest_kj_per_mol": 2.44}

## O=C(/C=C\[N+](=O)[O-])OCC1CC1

{"conformer": "1", "shape": "O1-C2-C3-C4 -102°; C3-C4-N5-O6 -173°; O1-C2-O8-C9 6°; C2-O8-C9-C10 91°; O8-C9-C10-C11 -155°", "energy_above_the_lowest_kj_per_mol": 0.00}
{"conformer": "2", "shape": "O1-C2-C3-C4 -102°; C3-C4-N5-O6 -172°; O1-C2-O8-C9 6°; C2-O8-C9-C10 77°; O8-C9-C10-C11 144°", "energy_above_the_lowest_kj_per_mol": 0.35}
{"conformer": "3", "shape": "O1-C2-C3-C4 111°; C3-C4-N5-O6 163°; O1-C2-O8-C9 -8°; C2-O8-C9-C10 -170°; O8-C9-C10-C11 148°", "energy_above_the_lowest_kj_per_mol": 1.20}
{"conformer": "4", "shape": "O1-C2-C3-C4 102°; C3-C4-N5-O6 -8°; O1-C2-O8-C9 -5°; C2-O8-C9-C10 96°; O8-C9-C10-C11 -86°", "energy_above_the_lowest_kj_per_mol": 2.14}
{"conformer": "5", "shape": "O1-C2-C3-C4 107°; C3-C4-N5-O6 168°; O1-C2-O8-C9 -7°; C2-O8-C9-C10 -179°; O8-C9-C10-C11 -82°", "energy_above_the_lowest_kj_per_mol": 2.30}

## ClCCSCc1ccccc1

{"conformer": "1", "shape": "Cl1-C2-C3-S4 -179°; C2-C3-S4-C5 -91°; C3-S4-C5-C6 60°; S4-C5-C6-C7 71°", "energy_above_the_lowest_kj_per_mol": 0.00}
{"conformer": "2", "shape": "Cl1-C2-C3-S4 179°; C2-C3-S4-C5 73°; C3-S4-C5-C6 55°; S4-C5-C6-C7 67°", "energy_above_the_lowest_kj_per_mol": 0.72}
{"conformer": "3", "shape": "Cl1-C2-C3-S4 70°; C2-C3-S4-C5 -91°; C3-S4-C5-C6 -56°; S4-C5-C6-C7 112°", "energy_above_the_lowest_kj_per_mol": 4.31}
{"conformer": "4", "shape": "Cl1-C2-C3-S4 -61°; C2-C3-S4-C5 -63°; C3-S4-C5-C6 -54°; S4-C5-C6-C7 119°", "energy_above_the_lowest_kj_per_mol": 6.69}
{"conformer": "5", "shape": "Cl1-C2-C3-S4 -179°; C2-C3-S4-C5 -179°; C3-S4-C5-C6 -61°; S4-C5-C6-C7 108°", "energy_above_the_lowest_kj_per_mol": 6.74}

## C/C(=C/CC(=O)O)CCO

{"conformer": "1", "shape": "C2-C3-C4-C5 111°; C3-C4-C5-O6 -27°; C4-C5-O7-H17 176°; C1-C2-C8-C9 87°; C2-C8-C9-O10 70°; hydrogen bond O10-H···O6 2.07 Å", "energy_above_the_lowest_kj_per_mol": 0.00}
{"conformer": "2", "shape": "C2-C3-C4-C5 -123°; C3-C4-C5-O6 -132°; C4-C5-O7-H17 177°; C1-C2-C8-C9 -85°; C2-C8-C9-O10 -71°", "energy_above_the_lowest_kj_per_mol": 6.10}
{"conformer": "3", "shape": "C2-C3-C4-C5 117°; C3-C4-C5-O6 113°; C4-C5-O7-H17 -2°; C1-C2-C8-C9 81°; C2-C8-C9-O10 69°; hydrogen bond O7-H···O10 1.81 Å", "energy_above_the_lowest_kj_per_mol": 6.80}

## C/C(=C\CC(=O)O)CCO

{"conformer": "1", "shape": "C2-C3-C4-C5 -82°; C3-C4-C5-O6 7°; C4-C5-O7-H17 -179°; C1-C2-C8-C9 80°; C2-C8-C9-O10 61°; hydrogen bond O10-H···O6 2.23 Å", "energy_above_the_lowest_kj_per_mol": 0.00}
{"conformer": "2", "shape": "C2-C3-C4-C5 -75°; C3-C4-C5-O6 137°; C4-C5-O7-H17 -179°; C1-C2-C8-C9 81°; C2-C8-C9-O10 63°", "energy_above_the_lowest_kj_per_mol": 6.75}
{"conformer": "3", "shape": "C2-C3-C4-C5 -113°; C3-C4-C5-O6 1°; C4-C5-O7-H17 180°; C1-C2-C8-C9 156°; C2-C8-C9-O10 -61°", "energy_above_the_lowest_kj_per_mol": 8.52}
{"conformer": "4", "shape": "C2-C3-C4-C5 128°; C3-C4-C5-O6 1°; C4-C5-O7-H17 -180°; C1-C2-C8-C9 77°; C2-C8-C9-O10 62°", "energy_above_the_lowest_kj_per_mol": 8.56}
{"conformer": "5", "shape": "C2-C3-C4-C5 137°; C3-C4-C5-O6 5°; C4-C5-O7-H17 -179°; C1-C2-C8-C9 166°; C2-C8-C9-O10 -66°", "energy_above_the_lowest_kj_per_mol": 13.06}

## C[Si](C)(C)[C@@H]1CC[C@@](CCO)(C(=O)N[C@@H]2CC[C@H](B(O)O)C2)[C@H]1N

{"conformer": "1", "shape": "C1-Si2-C5-C6 73°; C7-C8-C9-C10 66°; C8-C9-C10-O11 -178°; C9-C10-O11-H43 -175°; C7-C8-C12-O13 -180°; hydrogen bond N24-H···O13 2.24 Å", "energy_above_the_lowest_kj_per_mol": 0.00}
{"conformer": "2", "shape": "C1-Si2-C5-C6 -44°; C7-C8-C9-C10 56°; C8-C9-C10-O11 57°; C9-C10-O11-H43 62°; C7-C8-C12-O13 9°", "energy_above_the_lowest_kj_per_mol": 1.56}
{"conformer": "3", "shape": "C1-Si2-C5-C6 54°; C7-C8-C9-C10 178°; C8-C9-C10-O11 -167°; C9-C10-O11-H43 -178°; C7-C8-C12-O13 100°; hydrogen bond N24-H···O13 2.13 Å", "energy_above_the_lowest_kj_per_mol": 2.72}
{"conformer": "4", "shape": "C1-Si2-C5-C6 -58°; C7-C8-C9-C10 -164°; C8-C9-C10-O11 177°; C9-C10-O11-H43 171°; C7-C8-C12-O13 -144°", "energy_above_the_lowest_kj_per_mol": 5.88}